## Calculated bond lengths and angles (isolated molecules, atoms numbered as in the SMILES, hydrogens last)

### CS(=O)(=O)[C@@]1(N)CC[C@@]2(NC[C@@H]3CCCN3)SCC[C@@H]12

bond: length (Å)
- C1-S2: 1.766
- S2=O3: 1.437
- S2=O4: 1.436
- S2-C5: 1.804
- C5-N6: 1.454
- C5-C7: 1.535
- C7-C8: 1.531
- C8-C9: 1.548
- C9-N10: 1.449
- N10-C11: 1.454
- C11-C12: 1.522
- C12-C13: 1.544
- C13-C14: 1.531
- C14-C15: 1.520
- C15-N16: 1.462
- C9-S17: 1.857
- S17-C18: 1.808
- C18-C19: 1.519
- C19-C20: 1.526
- C20-C5: 1.536
- C20-C9: 1.564
- N16-C12: 1.474
- C1-H21: 1.087
- C1-H22: 1.088
- C1-H23: 1.085
- N6-H24: 1.015
- N6-H25: 1.012
- C7-H26: 1.088
- C7-H27: 1.090
- C8-H28: 1.090
- C8-H29: 1.087
- N10-H30: 1.016
- C11-H31: 1.098
- C11-H32: 1.092
- C12-H33: 1.095
- C13-H34: 1.088
- C13-H35: 1.090
- C14-H36: 1.088
- C14-H37: 1.090
- C15-H38: 1.098
- C15-H39: 1.089
- N16-H40: 1.010
- C18-H41: 1.088
- C18-H42: 1.091
- C19-H43: 1.091
- C19-H44: 1.088
- C20-H45: 1.093

angle: value (degrees)
- C1-S2-O3: 108.0
- C1-S2-O4: 108.6
- C1-S2-C5: 104.4
- O3-S2-O4: 119.2
- O3-S2-C5: 106.0
- O4-S2-C5: 109.6
- S2-C5-N6: 105.0
- S2-C5-C7: 109.1
- S2-C5-C20: 116.7
- N6-C5-C7: 115.3
- N6-C5-C20: 108.3
- C7-C5-C20: 102.9
- C5-C7-C8: 102.0
- C7-C8-C9: 105.4

### CS(=O)(=O)[C@@]1(N)CC[C@@]2(NC[C@@H]3CCCN3)SCC[C@H]12

bond: length (Å)
- C1-S2: 1.766
- S2=O3: 1.437
- S2=O4: 1.438
- S2-C5: 1.803
- C5-N6: 1.452
- C5-C7: 1.571
- C7-C8: 1.543
- C8-C9: 1.523
- C9-N10: 1.462
- N10-C11: 1.462
- C11-C12: 1.511
- C12-C13: 1.533
- C13-C14: 1.546
- C14-C15: 1.531
- C15-N16: 1.460
- C9-S17: 1.832
- S17-C18: 1.849
- C18-C19: 1.541
- C19-C20: 1.514
- C20-C5: 1.534
- C20-C9: 1.531
- N16-C12: 1.459
- C1-H21: 1.085
- C1-H22: 1.086
- C1-H23: 1.088
- N6-H24: 1.015
- N6-H25: 1.015
- C7-H26: 1.088
- C7-H27: 1.089
- C8-H28: 1.088
- C8-H29: 1.087
- N10-H30: 1.014
- C11-H31: 1.090
- C11-H32: 1.099
- C12-H33: 1.105
- C13-H34: 1.088
- C13-H35: 1.090
- C14-H36: 1.088
- C14-H37: 1.088
- C15-H38: 1.088
- C15-H39: 1.099
- N16-H40: 1.011
- C18-H41: 1.088
- C18-H42: 1.087
- C19-H43: 1.090
- C19-H44: 1.088
- C20-H45: 1.094

angle: value (degrees)
- C1-S2-O3: 108.3
- C1-S2-O4: 107.8
- C1-S2-C5: 105.3
- O3-S2-O4: 119.6
- O3-S2-C5: 108.4
- O4-S2-C5: 106.5
- S2-C5-N6: 106.0
- S2-C5-C7: 106.5
- S2-C5-C20: 111.6
- N6-C5-C7: 116.6
- N6-C5-C20: 113.4
- C7-C5-C20: 102.6
- C5-C7-C8: 106.3
- C7-C8-C9: 101.9

### CS(=O)(=O)[C@@]1(N)CC[C@]2(NC[C@@H]3CCCN3)SCC[C@H]21

bond: length (Å)
- C1-S2: 1.765
- S2=O3: 1.438
- S2=O4: 1.438
- S2-C5: 1.807
- C5-N6: 1.458
- C5-C7: 1.563
- C7-C8: 1.540
- C8-C9: 1.530
- C9-N10: 1.449
- N10-C11: 1.451
- C11-C12: 1.522
- C12-C13: 1.541
- C13-C14: 1.530
- C14-C15: 1.521
- C15-N16: 1.463
- C9-S17: 1.818
- S17-C18: 1.844
- C18-C19: 1.552
- C19-C20: 1.519
- C20-C5: 1.544
- C20-C9: 1.532
- N16-C12: 1.475
- C1-H21: 1.084
- C1-H22: 1.085
- C1-H23: 1.088
- N6-H24: 1.012
- N6-H25: 1.014
- C7-H26: 1.088
- C7-H27: 1.092
- C8-H28: 1.091
- C8-H29: 1.087
- N10-H30: 1.017
- C11-H31: 1.092
- C11-H32: 1.100
- C12-H33: 1.095
- C13-H34: 1.091
- C13-H35: 1.088
- C14-H36: 1.089
- C14-H37: 1.089
- C15-H38: 1.089
- C15-H39: 1.098
- N16-H40: 1.009
- C18-H41: 1.088
- C18-H42: 1.086
- C19-H43: 1.089
- C19-H44: 1.088
- C20-H45: 1.094

angle: value (degrees)
- C1-S2-O3: 107.7
- C1-S2-O4: 108.1
- C1-S2-C5: 106.0
- O3-S2-O4: 119.2
- O3-S2-C5: 105.8
- O4-S2-C5: 109.4
- S2-C5-N6: 103.8
- S2-C5-C7: 107.8
- S2-C5-C20: 117.2
- N6-C5-C7: 115.6
- N6-C5-C20: 109.7
- C7-C5-C20: 103.2
- C5-C7-C8: 105.4
- C7-C8-C9: 100.9

### CO[C@@H]1CCC[C@@H](B(O)O)[C@H](B(O)O)C1

bond: length (Å)
- C1-O2: 1.407
- O2-C3: 1.424
- C3-C4: 1.517
- C4-C5: 1.525
- C5-C6: 1.531
- C6-C7: 1.539
- C7-B8: 1.579
- B8-O9: 1.380
- B8-O10: 1.365
- C7-C11: 1.562
- C11-B12: 1.585
- B12-O13: 1.365
- B12-O14: 1.366
- C11-C15: 1.537
- C15-C3: 1.527
- C1-H16: 1.093
- C1-H17: 1.087
- C1-H18: 1.095
- C3-H19: 1.101
- C4-H20: 1.093
- C4-H21: 1.091
- C5-H22: 1.091
- C5-H23: 1.096
- C6-H24: 1.092
- C6-H25: 1.090
- C7-H26: 1.100
- O9-H27: 0.958
- O10-H28: 0.958
- C11-H29: 1.098
- O13-H30: 0.963
- O14-H31: 0.960
- C15-H32: 1.089
- C15-H33: 1.092

angle: value (degrees)
- C1-O2-C3: 113.6
- O2-C3-C4: 105.2
- O2-C3-C15: 111.2
- C4-C3-C15: 115.0
- C3-C4-C5: 115.7
- C4-C5-C6: 113.5
- C5-C6-C7: 114.1
- C6-C7-B8: 109.7
- C6-C7-C11: 114.6
- B8-C7-C11: 113.5
- C7-B8-O9: 119.8
- C7-B8-O10: 118.6
- O9-B8-O10: 121.6
- C7-C11-B12: 109.1

### CCC(=O)SCB(O)O

bond: length (Å)
- C1-C2: 1.520
- C2-C3: 1.511
- C3=O4: 1.216
- C3-S5: 1.756
- S5-C6: 1.813
- C6-B7: 1.585
- B7-O8: 1.361
- B7-O9: 1.355
- C1-H10: 1.089
- C1-H11: 1.087
- C1-H12: 1.088
- C2-H13: 1.093
- C2-H14: 1.090
- C6-H15: 1.090
- C6-H16: 1.088
- O8-H17: 0.960
- O9-H18: 0.966

angle: value (degrees)
- C1-C2-C3: 112.0
- C2-C3-O4: 122.9
- C2-C3-S5: 113.4
- O4-C3-S5: 123.6
- C3-S5-C6: 101.0
- S5-C6-B7: 111.9
- C6-B7-O8: 117.6
- C6-B7-O9: 122.6
- O8-B7-O9: 119.8

### Cc1cc(C(=O)N[C@@H]2CCNCC[C@@H](N)C2)ccc1[C@@H](C)CF

bond: length (Å)
- C1-C2: 1.506
- C2:C3: 1.394
- C3:C4: 1.394
- C4-C5: 1.497
- C5=O6: 1.222
- C5-N7: 1.360
- N7-C8: 1.451
- C8-C9: 1.538
- C9-C10: 1.525
- C10-N11: 1.461
- N11-C12: 1.466
- C12-C13: 1.524
- C13-C14: 1.531
- C14-N15: 1.470
- C14-C16: 1.533
- C4:C17: 1.390
- C17:C18: 1.387
- C18:C19: 1.395
- C19-C20: 1.514
- C20-C21: 1.526
- C20-C22: 1.520
- C22-F23: 1.389
- C19:C2: 1.404
- C16-C8: 1.542
- C1-H24: 1.091
- C1-H25: 1.088
- C1-H26: 1.091
- C3-H27: 1.083
- N7-H28: 1.007
- C8-H29: 1.089
- C9-H30: 1.091
- C9-H31: 1.091
- C10-H32: 1.091
- C10-H33: 1.098
- N11-H34: 1.009
- C12-H35: 1.090
- C12-H36: 1.093
- C13-H37: 1.095
- C13-H38: 1.094
- C14-H39: 1.089
- N15-H40: 1.013
- N15-H41: 1.014
- C16-H42: 1.091
- C16-H43: 1.095
- C17-H44: 1.080
- C18-H45: 1.080
- C20-H46: 1.092
- C21-H47: 1.090
- C21-H48: 1.087
- C21-H49: 1.088
- C22-H50: 1.091
- C22-H51: 1.090

angle: value (degrees)
- C1-C2-C3: 119.0
- C1-C2-C19: 121.9
- C3-C2-C19: 119.1
- C2-C3-C4: 121.6
- C3-C4-C5: 123.1
- C3-C4-C17: 119.0
- C5-C4-C17: 117.9
- C4-C5-O6: 121.5
- C4-C5-N7: 115.5
- O6-C5-N7: 123.0
- C5-N7-C8: 120.9
- N7-C8-C9: 110.9
- N7-C8-C16: 110.9
- C9-C8-C16: 117.5